Calculated electron affinities of radicals (gas phase, 298.15 K, ±2 kJ/mol)

| radical | anion | electron affinity (kJ/mol) |
| --- | --- | --- |
| [C]#Cc1noc(C)n1 | [C-]#Cc1noc(C)n1 | 353.6 |
| [CH2]C(=O)c1cc(Cc2ccccc2)ccn1 | [CH2-]C(=O)c1cc(Cc2ccccc2)ccn1 | 198.8 |